A relaxed molecule: calculated positions (Å); atoms in no particular order

atom	x (Å)	y (Å)	z (Å)
C1	-2.697	0.782	1.962
H2	2.059	-1.788	-2.313
H3	1.124	2.051	1.595
C4	-0.479	-0.879	1.684
C5	-2.809	-0.588	2.161
C6	1.385	0.365	-1.101
C7	1.703	-0.159	-3.462
C8	0.983	1.090	1.107
C9	-0.342	0.493	1.485
H10	-1.823	-2.488	2.183
N11	2.066	-1.439	-3.259
Cl12	-4.346	-1.262	2.586
H13	-3.565	1.415	2.075
O14	1.043	1.395	-0.297
H15	1.120	1.748	-2.765
C16	-1.710	-1.426	2.026
C17	-1.460	1.313	1.627
H18	-1.363	2.380	1.472
C19	1.385	0.740	-2.495
H20	1.799	0.421	1.367
H21	2.207	-2.055	-4.033
H22	0.379	-1.521	1.552
O23	1.661	-0.742	-0.663
H24	1.681	0.154	-4.497

SMILES: N/C=C\C(=O)OCc1ccc(Cl)cc1